**Conformers, calculated (gas phase, atoms numbered as in the SMILES, hydrogens last, ±0.4 kJ/mol)**

**CC(C)(C)c1cc(F)ncn1**

conformer,shape,ΔE (kJ/mol)
1,C1-C2-C5-C6 0°,0.0
2,C1-C2-C5-C6 59°,5.0

**CC(C)(C)c1cc(N)c2ncc(C(F)F)nc2c1**

conformer,shape,ΔE (kJ/mol)
1,C1-C2-C5-C6 -61°; C6-C7-N8-H29 -28°; C11-C12-C13-F14 57°,0.0
2,C1-C2-C5-C6 2°; C6-C7-N8-H29 -165°; C11-C12-C13-F14 -58°,3.3

**CC(C)(C)c1cc(N)sc1C(=O)O**

conformer,shape,ΔE (kJ/mol)
1,C1-C2-C5-C6 0°; C6-C7-N8-H24 -22°; S9-C10-C11-O12 -180°; C10-C11-O13-H26 180°,0.0
2,C1-C2-C5-C6 0°; C6-C7-N8-H24 155°; S9-C10-C11-O12 1°; C10-C11-O13-H26 -180°,8.6
3,C1-C2-C5-C6 -8°; C6-C7-N8-H24 -156°; S9-C10-C11-O12 -153°; C10-C11-O13-H26 13°,26.0

**CC(C)(C)c1cc(O)c2[nH]c(CC3(N)CCCCC3)cc2c1**

conformer,shape,ΔE (kJ/mol)
1,C1-C2-C5-C6 60°; C6-C7-O8-H33 0°; N10-C11-C12-C13 51°; C11-C12-C13-N14 -68°; C12-C13-N14-H37 174°; C12 on C13 equatorial; N14 on C13 axial; hydrogen bond N10-H···N14 2.20 Å,0.0
2,C1-C2-C5-C6 61°; C6-C7-O8-H33 -159°; N10-C11-C12-C13 54°; C11-C12-C13-N14 -69°; C12-C13-N14-H37 -70°; C12 on C13 axial; N14 on C13 equatorial; hydrogen bond N10-H···N14 2.14 Å,5.9
3,C1-C2-C5-C6 1°; C6-C7-O8-H33 -1°; N10-C11-C12-C13 78°; C11-C12-C13-N14 -57°; C12-C13-N14-H37 76°; C12 on C13 equatorial; N14 on C13 axial,7.6
4,C1-C2-C5-C6 3°; C6-C7-O8-H33 159°; N10-C11-C12-C13 -54°; C11-C12-C13-N14 67°; C12-C13-N14-H37 70°; C12 on C13 equatorial; N14 on C13 axial; hydrogen bond N10-H···N14 2.12 Å,9.9
5,C1-C2-C5-C6 117°; C6-C7-O8-H33 -1°; N10-C11-C12-C13 88°; C11-C12-C13-N14 -176°; C12-C13-N14-H37 180°; C12 on C13 equatorial; N14 on C13 axial,15.7

**CC(C)(C)c1cc(O)co1**

conformer,shape,ΔE (kJ/mol)
1,C1-C2-C5-C6 0°; C6-C7-O8-H21 -180°,0.0
2,C1-C2-C5-C6 0°; C6-C7-O8-H21 0°,1.5

**CC(C)(C)c1cc(S(=O)(=O)c2ccccc2)cc(Cl)c1C(=O)O**

conformer,shape,ΔE (kJ/mol)
1,C1-C2-C5-C6 134°; C6-C7-S8-O9 -27°; C7-S8-C11-C12 -93°; C18-C20-C21-O22 101°; C20-C21-O23-H40 176°,0.0
2,C1-C2-C5-C6 16°; C6-C7-S8-O9 160°; C7-S8-C11-C12 90°; C18-C20-C21-O22 101°; C20-C21-O23-H40 176°,0.0
3,C1-C2-C5-C6 16°; C6-C7-S8-O9 156°; C7-S8-C11-C12 88°; C18-C20-C21-O22 101°; C20-C21-O23-H40 176°,0.0
4,C1-C2-C5-C6 -136°; C6-C7-S8-O9 21°; C7-S8-C11-C12 -92°; C18-C20-C21-O22 -102°; C20-C21-O23-H40 -176°,0.2